Calculated geometry and vibrations (gas phase, Å, at the energy minimum):

C1C[C@H]2NCSC[C@@H]2CN1, C7H14N2S

24
C7H14N2S
H -0.2469 -1.2112 -0.9893
N -1.6970 0.1249 1.0267
H 0.3542 2.3929 -2.3888
H 0.1208 0.6789 -2.6514
H 2.4491 -0.2488 -0.0143
H 1.1721 -2.6226 0.4549
H 2.0025 -0.9105 -1.5759
H -0.8494 -0.3640 2.8483
H -0.9625 2.4088 -0.4190
C -0.7910 1.4110 -0.8231
C 0.3445 -0.7332 -0.2015
H 1.2527 -1.3365 1.6570
H -2.3626 -0.2551 0.3638
H -1.7313 1.0923 -1.2817
C 0.6291 -1.7746 0.8728
H -2.4854 -0.9875 2.5975
C -0.4598 0.4574 0.3267
H 1.8495 1.7984 -0.6036
C 1.6802 -0.2246 -0.7888
N 1.6373 1.1322 -1.3342
C 0.3207 1.4287 -1.8838
S -0.8700 -2.4337 1.6352
C -1.5288 -0.8010 2.1154
H 0.1721 0.9779 1.0570

Vibrational wavenumbers, cm⁻¹: 79, 114, 184, 268, 290, 297, 340, 344, 407, 454, 527, 534, 652, 690, 741, 769, 787, 811, 855, 895, 912, 965, 972, 1002, 1048, 1083, 1099, 1136, 1145, 1163, 1177, 1184, 1204, 1236, 1263, 1296, 1314, 1319, 1340, 1344, 1350, 1370, 1387, 1394, 1412, 1467, 1475, 1488, 1496, 1500, 1504, 1509, 2990, 3016, 3026, 3027, 3028, 3046, 3052, 3074, 3081, 3093, 3103, 3125, 3509, 3526
Zero-point energy: 134.8 kcal/mol
Entropy at 298.15 K (vibrations below 60 cm^-1 counted as 60): 391.1 J/(mol K)
Rotational constants (GHz): 2.296, 0.825, 0.656

C#Cc1cc(SC)n[nH]1, C6H6N2S

15
C6H6N2S
N -0.5230 -0.2817 -0.8082
H 1.1269 1.0679 1.7216
C 0.6572 0.4258 0.9997
C -1.3906 2.0737 -2.1376
N -0.0638 -1.3271 -0.0969
H -1.6568 3.0424 -2.5523
H 2.1388 -3.4107 3.3030
C 0.6483 -0.9544 0.9950
H -0.2684 -2.2619 -0.3970
C -0.0861 0.7865 -0.1445
H -0.8060 1.5079 -2.8567
C 1.7060 -2.7078 2.6352
S -0.4159 2.4188 -0.6661
C 1.2210 -1.8992 1.8825
H -2.2875 1.5198 -1.8777

Vibrational wavenumbers, cm⁻¹: 49, 118, 118, 176, 202, 266, 327, 420, 458, 498, 523, 615, 634, 678, 682, 686, 743, 804, 974, 984, 999, 1040, 1125, 1182, 1274, 1358, 1386, 1417, 1467, 1472, 1488, 1579, 2178, 3061, 3160, 3160, 3278, 3460, 3684
Zero-point energy: 68.2 kcal/mol
Entropy at 298.15 K (vibrations below 60 cm^-1 counted as 60): 392.9 J/(mol K)
Rotational constants (GHz): 5.498, 0.701, 0.624

CC(C)(C)c1cccc(C(=O)OCC(=O)O)c1, C13H16O4

33
C13H16O4
C -2.5003 -0.1483 1.1132
H -2.9648 1.1744 2.7809
C 4.6828 -1.1397 -1.5079
C -1.2541 0.5839 0.6292
C -1.0219 1.9372 0.8778
H -4.1499 -1.2409 0.2376
C -0.2876 -0.1137 -0.0973
C 0.1317 2.5707 0.4192
H -2.9667 -1.8401 2.3794
C 3.8418 -0.3419 -2.4773
O 1.7203 -1.4906 -1.5340
C 1.0820 1.8672 -0.3026
H 4.4804 0.3658 -2.9997
H -4.3153 0.1991 2.2078
H -1.7413 2.5162 1.4373
H -1.5415 -0.9295 2.8995
O 4.6256 -1.0774 -0.3140
C 0.8634 0.5140 -0.5604
C -2.0834 -1.3032 2.0304
C -3.2574 -0.7092 -0.0955
H 3.3884 -1.0227 -3.1944
H -3.7921 1.5985 1.2741
H -0.4084 -1.1648 -0.3190
O 2.8676 0.4206 -1.7974
C -3.4424 0.7685 1.8887
H -2.6424 -1.4057 -0.6640
H -1.4407 -2.0132 1.5113
H 1.9800 2.3482 -0.6577
O 5.5405 -1.9260 -2.1842
H 0.2839 3.6195 0.6314
H -3.5654 0.0945 -0.7649
H 6.0575 -2.4024 -1.5226
C 1.8296 -0.3091 -1.3251

Vibrational wavenumbers, cm⁻¹: 23, 32, 42, 52, 92, 117, 122, 172, 213, 235, 265, 289, 291, 319, 322, 336, 341, 377, 386, 436, 457, 472, 499, 529, 544, 577, 637, 657, 682, 712, 757, 768, 826, 832, 882, 890, 937, 948, 954, 957, 964, 1003, 1017, 1046, 1053, 1056, 1072, 1116, 1138, 1153, 1183, 1197, 1245, 1247, 1285, 1304, 1318, 1325, 1343, 1348, 1401, 1402, 1431, 1440, 1463, 1470, 1488, 1491, 1496, 1511, 1514, 1522, 1529, 1632, 1656, 1785, 1848, 3029, 3029, 3033, 3091, 3104, 3105, 3109, 3112, 3116, 3118, 3150, 3189, 3201, 3212, 3225, 3775
Zero-point energy: 170.2 kcal/mol
Entropy at 298.15 K (vibrations below 60 cm^-1 counted as 60): 544.2 J/(mol K)
Rotational constants (GHz): 1.109, 0.207, 0.191

O=[N+]([O-])C[P@H]C1CCC1, C5H10NO2P

19
C5H10NO2P
O 2.1953 0.9047 -1.4841
H -2.0114 -0.8713 1.3305
H -1.2251 -2.9631 0.2290
H -0.8075 -1.2314 2.5827
H -1.5411 1.3626 -0.4476
H 1.5846 2.5341 0.1392
H -0.8106 -0.9177 -1.1438
H 0.3636 -2.7745 0.9946
C -0.0250 -1.1606 -0.4284
C -0.4859 -2.2426 0.5697
P -0.6189 1.5758 0.6003
C -0.0222 -0.1502 0.7507
O 0.3693 1.3971 -2.5473
N 1.1260 1.4874 -1.5935
C -0.9645 -1.1179 1.5128
H 0.9580 -0.1297 1.2325
H 0.9091 -1.3118 -0.9615
C 0.6958 2.3439 -0.4538
H 0.3104 3.2654 -0.8819

Vibrational wavenumbers, cm⁻¹: 45, 59, 96, 112, 168, 189, 323, 341, 465, 525, 588, 690, 703, 736, 781, 810, 840, 899, 927, 932, 944, 953, 982, 1034, 1035, 1121, 1207, 1215, 1238, 1248, 1263, 1273, 1276, 1281, 1308, 1401, 1447, 1485, 1492, 1516, 1605, 2415, 3051, 3056, 3068, 3071, 3100, 3119, 3131, 3144, 3176
Zero-point energy: 95.6 kcal/mol
Entropy at 298.15 K (vibrations below 60 cm^-1 counted as 60): 409.9 J/(mol K)
Rotational constants (GHz): 2.187, 1.007, 0.804